Computed geometry and vibrations of NS(=O)(=O)[C@@]12CC[C@@H](O[C@@H]3CC[C@@H](F)CS3)[C@@H]1c1[nH]cnc12, C13H18FN3O3S2 (isolated molecules, Å, at the energy minimum):

Harmonic vibrations (cm^-1): 20, 34, 44, 55, 56, 68, 118, 123, 139, 162, 196, 216, 233, 249, 254, 292, 304, 320, 356, 367, 375, 393, 415, 455, 472, 491, 494, 504, 540, 573, 581, 634, 651, 664, 668, 716, 726, 740, 757, 769, 823, 832, 840, 846, 855, 876, 912, 937, 942, 950, 974, 981, 986, 1002, 1034, 1052, 1065, 1074, 1082, 1097, 1100, 1112, 1141, 1149, 1166, 1186, 1207, 1216, 1217, 1230, 1247, 1249, 1275, 1307, 1312, 1323, 1331, 1347, 1350, 1354, 1371, 1374, 1389, 1392, 1405, 1409, 1421, 1445, 1453, 1478, 1480, 1485, 1490, 1502, 1594, 1632, 3017, 3038, 3044, 3049, 3053, 3059, 3062, 3072, 3100, 3102, 3110, 3120, 3125, 3135, 3260, 3524, 3642, 3671
Zero-point energy: 836 kJ/mol
Entropy at 298.15 K (vibrations below 60 cm^-1 counted as 60): 611.6 J/(mol K)
Rotational constants (GHz): 0.473, 0.156, 0.137

40
C13H18FN3O3S2
N 1.5026 -2.1145 0.9312
S 0.0871 -2.6567 1.5635
O -0.3377 -3.7388 0.7403
O 0.3158 -2.8105 2.9623
C -1.0763 -1.3278 1.3291
C -0.6795 0.0100 1.9510
C -1.3477 1.0442 1.0410
C -1.1775 0.4686 -0.3653
O 0.1671 0.5425 -0.8414
C 0.6260 1.8510 -1.1266
C 1.3563 1.8276 -2.4598
C 2.5909 0.9343 -2.4459
C 3.6309 1.3805 -1.4403
F 4.1027 2.6365 -1.8068
C 3.1053 1.4450 -0.0211
S 1.6793 2.5345 0.1879
C -1.4470 -1.0193 -0.2061
C -2.8472 -1.4291 0.2037
N -4.2160 -1.3885 0.1381
C -4.6291 -1.6862 1.4239
N -3.6451 -1.8438 2.2882
C -2.5419 -1.6923 1.4841
H 1.9480 -1.4339 1.5289
H 1.4161 -1.7988 -0.0256
H -1.0046 0.0728 2.9865
H 0.4005 0.1527 1.9194
H -2.4151 1.1120 1.2586
H -0.9173 2.0370 1.1489
H -1.8408 0.9419 -1.0970
H -0.2198 2.5414 -1.1798
H 1.6420 2.8480 -2.7134
H 0.6598 1.4698 -3.2196
H 2.3047 -0.0930 -2.2101
H 3.0488 0.9246 -3.4344
H 4.4898 0.7064 -1.4650
H 2.8473 0.4347 0.3002
H 3.8755 1.8296 0.6449
H -0.9594 -1.6190 -0.9725
H -4.8201 -1.2982 -0.6578
H -5.6745 -1.7956 1.6568